Calculated tautomeric equilibria (isolated molecules, 298.15 K, machine-learned potential, ±0.6 kcal/mol)

tautomer A: tautomer B, ΔH (A to B) (kcal/mol), ΔG (A to B) (kcal/mol)
OC=C1CC(C2CC2)CCC1C1CC1: O=CC1CC(C2CC2)CCC1C1CC1, -8.1, -8.0
COCC(O)=Cc1ccccc1: COCC(=O)Cc1ccccc1, -5.5, -6.2
COC=C(O)Cc1ccccc1: COCC(=O)Cc1ccccc1, -7.1, -7.0
CC(C)C(N)=C(O)OCc1ccccc1: CC(C)C(N)C(=O)OCc1ccccc1, -22.1, -22.1
CC(C)=C(N)C(O)OCc1ccccc1: CC(C)C(N)C(=O)OCc1ccccc1, -22.2, -21.4
CC(C)C(=N)C(O)OCc1ccccc1: CC(C)C(N)C(=O)OCc1ccccc1, -18.5, -19.0